**Geometry and vibrations of CCOCC(C)(C)[C@@H]1CNCS[C@H]1C(C)(C)C, C14H29NOS, calculated (gas phase, Å, at the energy minimum)**

46
CCOCC(C)(C)[C@@H]1CNCS[C@H]1C(C)(C)C C14H29NOS
H -2.8117 0.6647 -1.5857
H -1.4985 -2.8637 -1.6140
H 1.6247 1.8604 -0.2560
C 0.4691 2.3345 2.1589
H 2.9472 -1.7138 -1.9624
C -0.2301 0.2258 -2.4182
H 0.1754 -2.4212 -1.9667
H 0.0963 -0.1326 3.2409
H -3.7206 -0.7956 0.8842
C 0.8746 -0.0949 2.4797
H 1.4115 2.5804 2.6493
O 2.2388 -0.0926 -0.0167
H -0.4645 1.2764 -2.2479
H 3.9864 -1.9817 -0.5593
H -3.3704 -1.6221 2.4067
C -2.9566 -0.9683 1.6415
H 0.3060 -1.0436 -0.0885
C -1.1241 -0.7184 -1.6045
N -2.5899 0.3022 2.2054
H -3.2470 -1.0302 -1.2956
H -0.3729 0.0322 -3.4823
C 3.3828 0.0591 -0.8320
H 3.1632 0.7590 -1.6482
H -0.5530 1.4538 -0.2735
H -1.9379 0.1614 2.9660
C 3.7633 -1.2965 -1.3746
C -0.8677 -2.1365 -2.1212
C -2.5874 -0.3671 -1.8556
H 1.8170 0.1325 2.9832
C 0.5899 0.9872 1.4370
H 0.2269 3.1429 1.4657
H 0.8221 0.0633 -2.1794
H -0.2997 2.3084 2.9292
H 4.6425 -1.2147 -2.0120
H -2.8180 -0.4847 -2.9159
C -0.7144 -0.6656 -0.1026
H -1.0770 -2.1851 -3.1907
C -0.6757 0.7428 0.5489
C 1.8297 1.1356 0.5451
H 2.6524 1.5376 1.1517
C -2.0115 1.1689 1.1884
H -1.9173 2.1702 1.6015
H 4.2008 0.4889 -0.2416
S -1.5726 -1.9165 0.9269
H 0.9569 -1.0829 2.0378
H -2.7589 1.2401 0.3970

Frequencies (harmonic, cm-1): 22, 41, 56, 85, 96, 116, 133, 165, 169, 188, 230, 234, 242, 250, 255, 270, 275, 290, 312, 319, 327, 330, 338, 349, 388, 407, 420, 433, 449, 493, 497, 536, 575, 679, 692, 737, 742, 804, 824, 831, 876, 892, 912, 922, 938, 943, 949, 954, 958, 970, 1011, 1022, 1030, 1043, 1052, 1067, 1081, 1123, 1151, 1153, 1165, 1190, 1199, 1205, 1222, 1236, 1241, 1257, 1267, 1287, 1305, 1310, 1318, 1336, 1352, 1366, 1386, 1390, 1395, 1400, 1404, 1406, 1412, 1425, 1428, 1456, 1475, 1480, 1484, 1489, 1492, 1493, 1495, 1496, 1500, 1508, 1510, 1513, 1515, 1517, 1525, 1529, 1537, 2956, 2978, 2994, 3011, 3023, 3025, 3026, 3030, 3033, 3036, 3047, 3057, 3065, 3093, 3098, 3098, 3101, 3102, 3104, 3110, 3112, 3116, 3120, 3122, 3125, 3127, 3133, 3154, 3533
Zero-point energy: 263.2 kcal/mol
Entropy at 298.15 K (vibrations below 60 cm^-1 counted as 60): 595.2 J/(mol K)
Rotational constants (GHz): 0.509, 0.372, 0.279